# Reaction thermochemistry, computed (gas phase, 298.15 K, from a machine-learned potential, ±0.6 kcal/mol)

reaction,ΔH (kcal/mol),Gibbs energy of reaction (kcal/mol)
ClCC#CC1=CC1 + hydrogen chloride (Cl) ⇌ CC#CC1=CC1 + chlorine (ClCl),23.4,22.8
propynylcyclopropane (CC#CC1CC1) ⇌ CC#CC1=CC1 + hydrogen ([H][H]),51.1,41.8
CC=CC1=CC1 ⇌ CC#CC1=CC1 + hydrogen ([H][H]),41.5,31.7
CC#CC1(Br)CC1Br ⇌ CC#CC1=CC1 + bromine (BrBr),44.1,32.5
CN(C)N1CCC=CC1=O + hydrogen bromide (Br) ⇌ CN(C)N1CCC(Br)CC1=O,-15.9,-4.8
CN(C)N1CC=CCC1=O + hydrogen bromide (Br) ⇌ CN(C)N1CCC(Br)CC1=O,-16.4,-4.8
CN(C)N1CCC(N)CC1=O + hydrogen bromide (Br) ⇌ CN(C)N1CCC(Br)CC1=O + ammonia (N),-4.4,-4.8
CN(C)N1CCC(Br)C(Cl)C1=O + hydrogen chloride (Cl) ⇌ CN(C)N1CCC(Br)CC1=O + chlorine (ClCl),26.9,26.3